**Calculated bond strengths of CSc1cnccc1N (gas phase, 298.15 K, from a machine-learned potential, ±2 kJ/mol)**

bond: radicals formed, bond dissociation enthalpy (kJ/mol)
C-H: CSc1cnc[c]c1N + [H], 474
C-N: CSc1[c]ccnc1 + [NH2], 453
C-H: CSc1[c]nccc1N + [H], 451
C-H: CSc1cn[c]cc1N + [H], 449
N-H: CSc1cnccc1[NH] + [H], 402
C-H: [CH2]Sc1cnccc1N + [H], 398
C-S: C[S] + Nc1[c]cncc1, 374
C-S: [CH3] + Nc1ccncc1[S], 267